# Bond strengths, computed (gas phase, 298.15 K, some bonds left out, ±2 kJ/mol)

## CN(C)c1csc(C(C)(C)C)n1

bond: radicals formed; bond dissociation enthalpy (kJ/mol)
- C-N: [CH3] + C[N]c1csc(C(C)(C)C)n1; 291.8
- C-N: C[N]C + CC(C)(C)c1n[c]cs1; 417.3
- C-C: CN(C)c1cs[c]n1 + C[C](C)C; 425.4
- C-C: C[C](C)c1nc(N(C)C)cs1 + [CH3]; 303.9
- C-H: [CH2]N(C)c1csc(C(C)(C)C)n1 + [H]; 384.0
- C-H: CN(C)c1[c]sc(C(C)(C)C)n1 + [H]; 467.2
- C-H: [CH2]C(C)(C)c1nc(N(C)C)cs1 + [H]; 429.4

## CS(=O)C(=O)C(=O)C1CC1

- C-S: [CH3] + O=[S]C(=O)C(=O)C1CC1; 214.9
- C-S: C[S]=O + O=[C]C(=O)C1CC1; 169.9
- C-H: [CH2]S(=O)C(=O)C(=O)C1CC1 + [H]; 420.1
- C-H: CS(=O)C(=O)C(=O)[C]1CC1 + [H]; 440.2
- C-H: CS(=O)C(=O)C(=O)C1[CH]C1 + [H]; 459.5